Enthalpies of homolysis (calculated, gas phase, 298.15 K, ±0.019 eV)

**NC(CCl)CCl**

bond: radicals formed | enthalpy of homolysis (eV)
N-H: [NH]C(CCl)CCl + [H] | 4.425
C-H: NC([CH]Cl)CCl + [H] | 4.272
C-H: N[C](CCl)CCl + [H] | 3.818
C-N: [NH2] + ClC[CH]CCl | 3.752
C-Cl: [CH2]C(N)CCl + [Cl] | 3.686
C-C: N[CH]CCl + [CH2]Cl | 3.452

**NC(CF)CC=O**

C-F: [CH2]C(N)CC=O + [F] | 4.905
N-H: [NH]C(CF)CC=O + [H] | 4.385
C-H: NC([CH]F)CC=O + [H] | 4.350
C-H: NC([CH]C=O)CF + [H] | 4.030
C-H: N[C](CF)CC=O + [H] | 3.976
C-H: NC(CF)C[C]=O + [H] | 3.881
C-N: [NH2] + O=CC[CH]CF | 3.798
C-C: N[CH]CC=O + [CH2]F | 3.674
C-C: [CH2]C(N)CF + [CH]=O | 3.645
C-C: N[CH]CF + [CH2]C=O | 3.267